**Dissociation curves, computed (isolated molecules, molecules kept rigid in the shapes that they have in contact, zero with the same shapes far apart, machine-learned potential, ±0.004 eV)**

OCC1C=C1 and OC=O, O···H:

| distance (Å) | interaction energy (eV) |
| --- | --- |
| 1.33 | -0.169 |
| 1.53 | -0.480 |
| 1.73 | -0.546 |
| 1.93 | -0.511 |
| 2.13 | -0.442 |
| 2.43 | -0.333 |
| 2.73 | -0.243 |
| 3.23 | -0.143 |
| 3.73 | -0.087 |
| 4.73 | -0.036 |
| 5.73 | -0.018 |
| 7.73 | -0.006 |

thiophene, c1ccsc1 and cyclopentane, C1CCCC1, S···H:

| distance (Å) | interaction energy (eV) |
| --- | --- |
| 2.58 | -0.060 |
| 2.78 | -0.116 |
| 2.98 | -0.128 |
| 3.18 | -0.121 |
| 3.38 | -0.106 |
| 3.68 | -0.082 |
| 3.98 | -0.061 |
| 4.48 | -0.036 |
| 4.98 | -0.022 |
| 5.98 | -0.009 |
| 6.98 | -0.004 |
| 8.98 | -0.001 |

c1cnc[nH]1 and naphthalene, c1ccc2ccccc2c1, N···C:

| distance (Å) | interaction energy (eV) |
| --- | --- |
| 3.00 | -0.158 |
| 3.20 | -0.255 |
| 3.40 | -0.279 |
| 3.60 | -0.266 |
| 3.80 | -0.238 |
| 4.10 | -0.192 |
| 4.40 | -0.150 |
| 4.90 | -0.099 |
| 5.40 | -0.066 |
| 6.40 | -0.031 |
| 7.40 | -0.017 |
| 9.40 | -0.007 |